Reaction enthalpies from bond strengths, calculated (gas phase, 298.15 K, bond dissociation enthalpies in kJ/mol, from a machine-learned potential, ±2 kJ/mol)

CN=C(CCC#N)c1cccs1 + N (ammonia) -> N#CCN + CN=C(C)c1cccs1
Broken: C-C in CN=C(CCC#N)c1cccs1 304.3, N-H in N (ammonia) 448.6
Formed: C-N in N#CCN 325.7, C-H in CN=C(C)c1cccs1 386.8
ΔH = 752.9 - 712.5 = 40.4 kJ/mol